Acidities of CC(=O)OC1CCCC1C(F)(F)F, calculated (isolated molecules, 298.15 K, from a machine-learned potential, ±0.02 eV)

ion formed                   atom  deprotonation enthalpy (eV)
[CH2-]C(=O)OC1CCCC1C(F)(F)F  C     15.847